Geometry (calculated, gas phase, Å, at the energy minimum):

CCOc1ccccc1[C@H](C)c1cnnc2nsnc12, C14H14N4OS

Rotational constants (GHz): 0.552, 0.235, 0.207

34
CCOc1ccccc1[C@H](C)c1cnnc2nsnc12
C 0.58 -0.07 1.41
C -1.62 0.50 2.28
S 0.62 -1.63 -4.18
H -3.99 -1.00 -1.76
C -2.69 -0.45 -0.14
H -2.69 0.54 2.17
C 0.84 0.55 -3.35
C 0.35 0.95 3.60
C 1.00 -0.34 -2.25
H 1.41 2.13 -0.05
H -3.22 -1.04 0.61
N 0.89 -1.64 -2.59
H -1.65 1.40 4.22
H -2.55 -2.02 -1.60
C 2.87 -0.82 0.56
H 0.81 1.33 4.50
C -1.02 0.99 3.44
H -2.41 -0.39 -2.27
H 3.01 -1.47 1.43
H 3.36 -1.29 -0.29
H 2.22 0.39 2.70
N 1.12 2.40 -2.07
C 1.21 0.21 -0.97
C 1.26 1.58 -0.97
C 1.38 -0.64 0.26
O -1.29 -0.52 0.10
H 0.96 -1.62 0.01
N 0.62 -0.07 -4.52
C 1.14 0.42 2.58
N 0.91 1.91 -3.25
C -2.93 -1.00 -1.53
H 3.35 0.13 0.75
C -0.82 -0.02 1.27
H -3.03 0.59 -0.07

C[Si](C)(CC(N)=O)c1scnc1C(=O)Nc1ccccc1C(F)F, C15H17F2N3O2SSi

Rotational constants (GHz): 0.307, 0.126, 0.097

41
C[Si](C)(CC(N)=O)c1scnc1C(=O)Nc1ccccc1C(F)F
C 2.54 -2.60 -2.65
H -1.29 2.50 0.64
C 3.05 -1.25 -2.26
H 0.83 2.40 3.45
F 1.61 -2.49 -3.65
H -5.07 0.80 1.53
H -4.56 -0.59 2.49
H 5.06 -1.64 -2.87
C -1.38 -0.02 2.89
H -1.94 -0.59 3.62
H -3.04 2.71 0.39
C -2.47 -0.51 0.07
H 1.96 1.63 -0.85
H -3.35 -2.71 -2.51
O -1.29 1.71 4.54
C 4.39 -0.92 -2.43
C -1.42 -0.80 -0.78
C -4.32 0.44 2.24
C -0.05 -0.25 -0.62
C -2.92 -2.04 -1.79
C 3.98 1.24 -1.45
C -0.75 1.15 3.60
C 2.64 0.93 -1.29
C 2.17 -0.32 -1.70
H -4.41 1.03 3.15
H 0.40 -1.29 -2.27
N 0.46 1.53 3.11
F 3.53 -3.38 -3.14
S -3.84 -1.37 -0.51
Si -2.58 0.61 1.58
H 0.74 1.21 2.20
H -2.32 3.01 1.98
H 5.90 0.58 -2.15
N -1.67 -1.66 -1.82
H -0.63 -0.65 2.43
C 4.86 0.33 -2.02
N 0.81 -0.67 -1.58
H 2.06 -3.13 -1.83
C -2.27 2.38 1.09
H 4.34 2.21 -1.14
O 0.24 0.50 0.31

O=C(O)[C@H](CCO)NF, C4H8FNO3

Rotational constants (GHz): 2.261, 1.107, 0.859

17
O=C(O)[C@H](CCO)NF
H 0.69 0.30 -1.27
C 1.58 0.79 0.62
H -1.00 0.18 1.28
H 2.48 2.41 0.74
C -1.95 -0.18 -0.61
H 0.90 -1.57 0.91
H -1.75 0.00 -1.67
H -0.93 1.54 0.17
C -0.86 0.45 0.23
H -2.90 0.29 -0.37
O 1.86 2.00 0.13
N 0.70 -1.39 -0.08
O 2.05 0.35 1.64
C 0.55 0.05 -0.22
F 1.97 -1.69 -0.66
O -2.12 -1.56 -0.35
H -1.26 -1.98 -0.49

CN(C)C[SiH2]c1ccc(Cl)cc1, C9H14ClNSi

Rotational constants (GHz): 1.519, 0.301, 0.269

26
CN(C)C[SiH2]c1ccc(Cl)cc1
C -0.12 1.00 -1.18
Si -0.65 1.50 0.54
H -0.95 -2.25 3.05
H -1.77 -0.61 0.93
H -1.61 0.22 2.48
C -0.31 -2.22 2.15
H 1.77 -0.94 3.07
H 1.22 0.69 2.66
C -0.39 1.16 -3.60
H -1.57 2.24 -2.19
C 0.89 -0.32 2.90
C 0.92 0.08 -1.39
H -1.85 2.35 0.42
Cl 1.13 -0.21 -5.36
C -0.76 1.53 -2.31
H -0.88 1.57 -4.46
C 1.31 -0.29 -2.66
H 0.42 2.28 1.19
N 0.10 -0.87 1.82
C 0.65 0.25 -3.76
H 1.41 -0.36 -0.53
H 0.57 -2.84 2.34
H -0.87 -2.66 1.32
H 2.11 -1.00 -2.82
H 0.32 -0.27 3.84
C -1.07 -0.03 1.55

CC(=O)[C@H]1CCC(=O)[C@H](C(=O)O)C1, C9H12O4

Rotational constants (GHz): 1.198, 0.633, 0.474

25
CC(=O)[C@H]1CCC(=O)[C@H](C(=O)O)C1
C 1.76 0.15 0.72
C -0.62 -0.66 0.59
C -0.16 1.77 0.81
H 1.87 2.30 1.03
O -3.00 1.89 1.23
H -1.31 -1.38 0.16
H -0.99 0.84 -0.89
O -3.35 0.06 0.03
H 1.84 -0.01 1.80
H 1.12 -1.90 0.54
O 1.30 -0.11 -2.06
C -1.09 0.75 0.19
C 0.44 -2.33 -1.97
H -2.22 2.40 1.51
C 0.90 -1.03 -1.37
C 0.83 -0.92 0.15
C -2.59 0.87 0.48
H 0.29 -2.21 -3.04
H -0.67 -0.76 1.68
H 2.77 0.03 0.31
C 1.29 1.58 0.46
H 1.39 1.80 -0.60
H 1.21 -3.08 -1.80
H -0.47 -2.69 -1.50
O -0.54 2.67 1.54